## Computed conformers (gas phase, atoms numbered as in the SMILES, hydrogens last, ±0.1 kcal/mol)

### O=C(/C=C/Br)Cc1ccccc1

conformer,shape,ΔE (kcal/mol)
1,O1-C2-C3-C4 -3°; O1-C2-C6-C7 -115°; C2-C6-C7-C8 -111°,0.00
2,O1-C2-C3-C4 4°; O1-C2-C6-C7 120°; C2-C6-C7-C8 -60°,0.00
3,O1-C2-C3-C4 -175°; O1-C2-C6-C7 104°; C2-C6-C7-C8 132°,0.16
4,O1-C2-C3-C4 180°; O1-C2-C6-C7 0°; C2-C6-C7-C8 -89°,1.45

### CC(=O)N1C[C@H](/C=C(\NO)c2cnsn2)[C@H](C=O)C1

conformer,shape,ΔE (kcal/mol)
1,C1-C2-N4-C5 178°; C5-C6-C7-C8 173°; C7-C8-N9-O10 -37°; C8-N9-O10-H28 122°; C7-C8-C11-C12 -10°; hydrogen bond O10-H···O18 2.12 Å,0.00
2,C1-C2-N4-C5 0°; C5-C6-C7-C8 141°; C7-C8-N9-O10 49°; C8-N9-O10-H28 -135°; C7-C8-C11-C12 9°; hydrogen bond N9-H···N15 2.16 Å,0.27
3,C1-C2-N4-C5 179°; C5-C6-C7-C8 136°; C7-C8-N9-O10 38°; C8-N9-O10-H28 -133°; C7-C8-C11-C12 16°; hydrogen bond N9-H···N15 2.17 Å,0.79
4,C1-C2-N4-C5 -3°; C5-C6-C7-C8 105°; C7-C8-N9-O10 -50°; C8-N9-O10-H28 135°; C7-C8-C11-C12 -8°; hydrogen bond N9-H···N15 2.16 Å,0.84
5,C1-C2-N4-C5 -1°; C5-C6-C7-C8 -172°; C7-C8-N9-O10 -46°; C8-N9-O10-H28 -55°; C7-C8-C11-C12 -19°; hydrogen bond N9-H···N15 2.23 Å,2.29